## Geometry and vibrations (calculated, gas phase, Å, at the energy minimum)

### Cc1cccc2ccc(N(C)C)cc12, C13H15N

Vibrational wavenumbers, cm⁻¹: 57, 75, 150, 168, 174, 195, 206, 258, 289, 310, 342, 371, 421, 431, 479, 506, 524, 538, 542, 559, 676, 687, 726, 762, 788, 838, 865, 872, 888, 913, 973, 983, 988, 996, 1062, 1078, 1080, 1094, 1123, 1165, 1173, 1180, 1192, 1232, 1254, 1267, 1299, 1357, 1369, 1412, 1414, 1426, 1449, 1473, 1482, 1491, 1492, 1496, 1505, 1509, 1514, 1530, 1552, 1631, 1646, 1674, 2961, 2974, 3030, 3086, 3090, 3094, 3126, 3133, 3159, 3170, 3174, 3177, 3200, 3206, 3228
Zero-point energy: 155.8 kcal/mol
Entropy at 298.15 K (vibrations below 60 cm^-1 counted as 60): 456.1 J/(mol K)
Rotational constants (GHz): 1.377, 0.475, 0.361

29
Cc1cccc2ccc(N(C)C)cc12 C13H15N
C -1.8060 -0.5924 1.3925
C -0.7574 1.6654 -1.3965
C 0.3927 -0.2220 0.2941
C -0.9917 0.0650 0.4227
H 4.1538 0.0193 -2.0761
H 4.2236 -0.6967 0.0981
C -2.9609 1.3144 -0.3318
H -3.3939 2.0502 -0.9967
H 1.1830 1.9238 -2.2043
C 0.5748 1.3834 -1.4941
H -4.7830 0.8995 0.6941
H -3.7615 -0.7760 2.2003
H -0.4144 -1.1716 2.9293
C -1.2105 -1.6081 2.3241
H 2.7943 -1.0649 -2.4331
C -1.5828 1.0195 -0.4415
H 2.7929 -1.7421 0.0943
H 0.8248 -0.9630 0.9472
H -1.1990 2.4101 -2.0463
H -1.9711 -1.9985 2.9967
C -3.7293 0.6758 0.6058
C 3.1425 -0.7075 0.2196
N 2.5645 0.2015 -0.7456
H 2.9068 -0.3799 1.2297
C -3.1435 -0.2786 1.4637
C 3.0684 -0.0602 -2.0853
H -0.7801 -2.4473 1.7757
H 2.6825 0.6635 -2.7949
C 1.1807 0.4173 -0.6416

### Cc1cccc2ccc(S(C)(=O)=O)cc12, C12H12O2S

Vibrational wavenumbers, cm⁻¹: 33, 65, 126, 143, 167, 188, 211, 228, 250, 274, 324, 327, 402, 416, 470, 476, 509, 519, 534, 543, 550, 645, 655, 720, 766, 774, 794, 848, 860, 886, 915, 931, 974, 977, 984, 994, 998, 1064, 1082, 1089, 1118, 1162, 1184, 1192, 1228, 1267, 1291, 1350, 1360, 1376, 1400, 1412, 1421, 1459, 1462, 1471, 1484, 1494, 1509, 1542, 1629, 1638, 1668, 3038, 3060, 3102, 3133, 3166, 3176, 3177, 3182, 3184, 3203, 3208, 3211
Zero-point energy: 133.9 kcal/mol
Entropy at 298.15 K (vibrations below 60 cm^-1 counted as 60): 474.2 J/(mol K)
Rotational constants (GHz): 1.198, 0.339, 0.282

27
Cc1cccc2ccc(S(C)(=O)=O)cc12 C12H12O2S
C -1.1776 1.7915 2.1293
S 1.6431 -0.2150 -2.7251
H -0.4484 3.2438 -0.0025
H -0.3835 -2.9028 2.7968
C 0.5293 -0.4993 -0.2732
C -1.4733 0.9286 3.1495
H -1.4505 2.8365 2.1891
C -0.1792 2.1995 -0.0901
H -0.5501 -2.8775 1.0419
H 0.7843 -0.8273 -4.7875
C 0.8200 0.3808 -1.2841
H -0.3523 -1.2271 -3.4655
C -0.4541 -0.9351 1.9646
H -1.3511 -1.0972 3.8819
C -1.1090 -0.4332 3.0627
C 0.4751 1.7474 -1.2044
H -1.9885 1.2847 4.0303
H -0.1938 0.4664 -4.0378
O 2.4588 0.8444 -3.2419
O 2.2125 -1.4950 -2.4209
C -0.0752 -2.3857 1.8913
H 0.8343 -1.5310 -0.3734
C -0.1411 -0.0490 0.8903
C -0.5040 1.3220 0.9756
H 1.0021 -2.5099 1.7791
H 0.7521 2.4153 -2.0073
C 0.3202 -0.4756 -3.8686

### Cc1cccc2ccc([N+](=O)[O-])cc12, C11H9NO2

Vibrational wavenumbers, cm⁻¹: 46, 82, 158, 168, 182, 207, 282, 300, 337, 418, 440, 487, 519, 522, 543, 548, 626, 636, 723, 748, 770, 796, 811, 852, 872, 918, 921, 933, 987, 996, 998, 1065, 1078, 1090, 1131, 1156, 1188, 1229, 1263, 1290, 1368, 1382, 1399, 1416, 1421, 1472, 1491, 1494, 1510, 1548, 1593, 1633, 1652, 1674, 3038, 3102, 3134, 3178, 3186, 3189, 3204, 3236, 3240
Zero-point energy: 111.3 kcal/mol
Entropy at 298.15 K (vibrations below 60 cm^-1 counted as 60): 432.4 J/(mol K)
Rotational constants (GHz): 1.457, 0.481, 0.362

23
Cc1cccc2ccc([N+](=O)[O-])cc12 C11H9NO2
C 1.2265 0.2491 0.3335
C -0.1475 0.1944 0.0022
O 4.0405 -1.8572 0.6228
H 1.7010 1.1764 0.6123
N 3.3971 -0.8178 0.6489
C -2.0859 -1.1321 -0.6908
H -2.9217 2.1233 -0.3026
C -0.3841 2.6958 0.3948
C -0.9662 1.3639 0.0208
H 0.0340 2.6779 1.4016
H -0.3332 -3.1618 -0.6509
C 0.1089 -2.2145 -0.3738
C -2.8573 -0.0020 -0.6687
H -2.5100 -2.0892 -0.9626
O 3.8556 0.2764 0.9433
C 1.4374 -2.1480 -0.0510
C -0.7123 -1.0593 -0.3560
H 2.0760 -3.0162 -0.0606
C -2.2930 1.2429 -0.3124
H -3.9057 -0.0550 -0.9256
H -1.1501 3.4665 0.3603
C 1.9729 -0.8967 0.3013
H 0.4172 2.9832 -0.2866

### Clc1ccc2ccccc2c1, C10H7Cl

Vibrational wavenumbers, cm⁻¹: 99, 179, 216, 270, 357, 400, 412, 477, 515, 521, 611, 636, 652, 755, 772, 781, 825, 866, 869, 900, 959, 969, 981, 999, 1038, 1101, 1151, 1159, 1171, 1216, 1262, 1286, 1376, 1388, 1415, 1470, 1493, 1545, 1620, 1634, 1674, 3177, 3181, 3184, 3195, 3198, 3208, 3214
Zero-point energy: 86.3 kcal/mol
Entropy at 298.15 K (vibrations below 60 cm^-1 counted as 60): 374.1 J/(mol K)
Rotational constants (GHz): 2.754, 0.585, 0.482

18
Clc1ccc2ccccc2c1 C10H7Cl
Cl 1.4537 -3.4033 1.9368
C -0.6638 0.2034 0.2179
H -1.1978 2.9596 -1.7045
H 1.0602 2.3433 -2.5276
C 1.2345 0.6452 -1.2566
C -0.6982 2.0929 -1.2959
H 2.2635 -1.5598 -0.0608
C 1.2794 -1.2835 0.2907
H -1.0780 -2.2906 2.5109
C -1.2675 -0.5913 1.2237
H -2.2517 -0.3227 1.5837
C -1.3095 1.3398 -0.3271
C -0.6239 -1.6833 1.7422
C 0.6598 -2.0200 1.2622
C 0.6265 -0.1498 -0.2535
C 0.5874 1.7417 -1.7644
H 2.2191 0.3735 -1.6133
H -2.2937 1.6049 0.0357

### FC(F)(F)c1ccc2cccc(C(F)(F)F)c2c1, C12H6F6

Vibrational wavenumbers, cm⁻¹: 21, 55, 66, 99, 111, 181, 190, 202, 264, 310, 321, 349, 383, 401, 436, 462, 506, 520, 528, 574, 585, 601, 612, 630, 662, 712, 749, 751, 768, 809, 855, 859, 878, 923, 945, 984, 1000, 1005, 1077, 1103, 1159, 1168, 1175, 1178, 1196, 1212, 1215, 1247, 1290, 1345, 1355, 1378, 1416, 1418, 1486, 1510, 1554, 1637, 1657, 1687, 3184, 3187, 3207, 3208, 3225, 3241
Zero-point energy: 98.7 kcal/mol
Entropy at 298.15 K (vibrations below 60 cm^-1 counted as 60): 497.4 J/(mol K)
Rotational constants (GHz): 0.654, 0.298, 0.220

24
FC(F)(F)c1ccc2cccc(C(F)(F)F)c2c1 C12H6F6
F -0.1231 1.4093 2.8250
F -1.9190 2.5226 2.4308
C -2.6462 0.6588 0.6549
H 1.4441 1.0511 0.9998
F -0.1517 2.8901 1.2630
C 3.4328 -0.2489 -0.2608
H -2.4922 -1.7817 -1.6989
C 0.1685 -1.5956 -1.5276
H -4.1413 -0.4657 -0.4193
C 1.5089 -1.4022 -1.3495
C -0.7792 -0.8372 -0.7947
C -0.8792 1.9258 1.8456
C -0.3281 0.1338 0.1360
C 1.9531 -0.4319 -0.4235
C 1.0697 0.3189 0.3032
H -0.1899 -2.3323 -2.2334
F 3.7404 0.6990 0.6239
C -1.3080 0.8784 0.8562
F 4.0105 0.0850 -1.4234
H 2.2317 -1.9794 -1.9080
C -2.1685 -1.0386 -0.9827
H -3.3714 1.2330 1.2103
C -3.0826 -0.3092 -0.2735
F 4.0203 -1.3829 0.1463

### FC(F)(F)c1ccc2cccc(Cl)c2c1, C11H6ClF3

Vibrational wavenumbers, cm⁻¹: 22, 68, 120, 138, 179, 226, 236, 282, 374, 381, 415, 418, 464, 505, 523, 551, 581, 586, 612, 686, 690, 749, 760, 799, 848, 849, 875, 919, 928, 982, 993, 1001, 1075, 1096, 1167, 1170, 1176, 1207, 1214, 1238, 1281, 1345, 1359, 1399, 1415, 1475, 1495, 1548, 1617, 1645, 1684, 3185, 3187, 3203, 3207, 3216, 3229
Zero-point energy: 89.5 kcal/mol
Entropy at 298.15 K (vibrations below 60 cm^-1 counted as 60): 451.0 J/(mol K)
Rotational constants (GHz): 0.936, 0.352, 0.268

21
FC(F)(F)c1ccc2cccc(Cl)c2c1 C11H6ClF3
C -1.0331 0.4853 -0.1326
C -0.7002 0.6326 -1.5035
F 3.4198 0.1504 -2.2345
C -2.5838 0.7780 1.6982
C -1.6589 0.1853 2.5820
F 3.5341 -1.4150 -0.7589
C -2.2799 0.9257 0.3707
C 0.5055 0.2059 -1.9846
H -1.4215 1.0914 -2.1657
H 0.7545 0.3206 -3.0299
H -3.5359 1.1160 2.0808
C 1.4353 -0.3947 -1.1049
H 1.8722 -1.0147 0.8840
Cl 0.6683 -0.9680 3.2193
F 2.5496 -1.7719 -2.6416
C 2.7402 -0.8614 -1.6759
C -0.4476 -0.2470 2.1105
C -0.0896 -0.1151 0.7425
H -2.9864 1.3810 -0.3095
C 1.1535 -0.5541 0.2244
H -1.8959 0.0696 3.6291